## Conformers of Cl/C=C\[C@@H]1C[C@@H]1Cc1ccccc1 (computed, isolated molecules, atoms numbered as in the SMILES, hydrogens last, machine-learned potential, ±0.4 kJ/mol)

conformer: shape, energy above the lowest (kJ/mol)
1: C2-C3-C4-C5 -164°; C5-C6-C7-C8 -163°; C6-C7-C8-C9 41°, 0.0
2: C2-C3-C4-C5 -153°; C5-C6-C7-C8 -163°; C6-C7-C8-C9 85°, 1.4
3: C2-C3-C4-C5 -153°; C5-C6-C7-C8 88°; C6-C7-C8-C9 86°, 2.1
4: C2-C3-C4-C5 -79°; C5-C6-C7-C8 -154°; C6-C7-C8-C9 11°, 7.6
5: C2-C3-C4-C5 -56°; C5-C6-C7-C8 -154°; C6-C7-C8-C9 120°, 8.5